# Conformers of S[C@H]1CCC[C@H](C2CC2)C1 (calculated, isolated molecules, atoms numbered as in the SMILES, hydrogens last, machine-learned potential, ±0.1 kcal/mol)

conformer,shape,energy above the lowest (kcal/mol)
1,H11-S1-C2-C3 64°; C5-C6-C7-C8 -45°; S1 on C2 axial; C7 on C6 equatorial,0.00
2,H11-S1-C2-C3 -64°; C5-C6-C7-C8 25°; S1 on C2 axial; C7 on C6 equatorial,0.08
3,H11-S1-C2-C3 174°; C5-C6-C7-C8 151°,3.18
4,H11-S1-C2-C3 174°; C5-C6-C7-C8 81°,3.78
5,H11-S1-C2-C3 -175°; C5-C6-C7-C8 156°,3.90